## Conformers, calculated (isolated molecules, atoms numbered as in the SMILES, hydrogens last, from a machine-learned potential, ±0.1 kcal/mol)

### O=C[C@@H](CC(F)F)B(O)O

conformer  shape                                                                                                                           relative energy (kcal/mol)
1          O1-C2-C3-C4 -169°; C2-C3-C4-C5 -157°; C3-C4-C5-F6 177°; C2-C3-B8-O9 -151°; C3-B8-O9-H16 -179°; hydrogen bond O10-H···O1 1.93 Å  0.00
2          O1-C2-C3-C4 -145°; C2-C3-C4-C5 62°; C3-C4-C5-F6 175°; C2-C3-B8-O9 8°; C3-B8-O9-H16 -2°; hydrogen bond O9-H···O1 1.92 Å          1.77
3          O1-C2-C3-C4 -54°; C2-C3-C4-C5 176°; C3-C4-C5-F6 -69°; C2-C3-B8-O9 -45°; C3-B8-O9-H16 3°; hydrogen bond O9-H···O1 2.20 Å         3.00
4          O1-C2-C3-C4 136°; C2-C3-C4-C5 -69°; C3-C4-C5-F6 -66°; C2-C3-B8-O9 129°; C3-B8-O9-H16 179°                                       7.56
5          O1-C2-C3-C4 61°; C2-C3-C4-C5 72°; C3-C4-C5-F6 61°; C2-C3-B8-O9 171°; C3-B8-O9-H16 178°                                          8.39

### COc1nc(C(=O)NB(O)O)nc2c(B(O)O)ncnc12

conformer  shape                                                                                                                                                                                            relative energy (kcal/mol)
1          C1-O2-C3-N4 0°; N4-C5-C6-O7 179°; C5-C6-N8-B9 -180°; C6-N8-B9-O10 180°; N8-B9-O10-H26 180°; hydrogen bond O11-H···O7 1.90 Å; hydrogen bond O16-H···N18 2.28 Å; hydrogen bond O17-H···N12 2.01 Å  0.00
2          C1-O2-C3-N4 -1°; N4-C5-C6-O7 51°; C5-C6-N8-B9 6°; C6-N8-B9-O10 -17°; N8-B9-O10-H26 -11°; hydrogen bond O10-H···N12 1.94 Å; hydrogen bond O16-H···N18 2.27 Å; hydrogen bond O17-H···N12 2.06 Å    9.68
3          C1-O2-C3-N4 0°; N4-C5-C6-O7 63°; C5-C6-N8-B9 17°; C6-N8-B9-O10 -178°; N8-B9-O10-H26 -177°; hydrogen bond O16-H···N12 1.97 Å; hydrogen bond O17-H···N18 2.28 Å                                    12.07
4          C1-O2-C3-N4 -1°; N4-C5-C6-O7 15°; C5-C6-N8-B9 -178°; C6-N8-B9-O10 0°; N8-B9-O10-H26 179°; hydrogen bond O16-H···N18 2.27 Å; hydrogen bond O17-H···N12 2.02 Å                                     12.39
5          C1-O2-C3-N4 -169°; N4-C5-C6-O7 102°; C5-C6-N8-B9 -8°; C6-N8-B9-O10 -2°; N8-B9-O10-H26 179°; hydrogen bond O16-H···N18 2.27 Å; hydrogen bond O17-H···N12 1.97 Å                                   18.59

### COCOC(=O)n1cc(OC(F)(F)F)cc1C

conformer  shape                                                                                     relative energy (kcal/mol)
1          C1-O2-C3-O4 -75°; O2-C3-O4-C5 102°; C3-O4-C5-O6 3°; O4-C5-N7-C8 3°; C8-C9-O10-C11 9°      0.00
2          C1-O2-C3-O4 -68°; O2-C3-O4-C5 -84°; C3-O4-C5-O6 -8°; O4-C5-N7-C8 -1°; C8-C9-O10-C11 175°  0.37
3          C1-O2-C3-O4 -74°; O2-C3-O4-C5 102°; C3-O4-C5-O6 3°; O4-C5-N7-C8 2°; C8-C9-O10-C11 -168°   0.40
4          C1-O2-C3-O4 -72°; O2-C3-O4-C5 177°; C3-O4-C5-O6 0°; O4-C5-N7-C8 -1°; C8-C9-O10-C11 110°   0.47
5          C1-O2-C3-O4 71°; O2-C3-O4-C5 -179°; C3-O4-C5-O6 -1°; O4-C5-N7-C8 1°; C8-C9-O10-C11 -11°   0.59